# Proton affinities of CSC1CC(=O)N(C(F)(F)F)C1 (calculated, isolated molecules, 298.15 K, from a machine-learned potential, ±0.02 eV)

{"ion_formed": "CSC1CC(=[OH+])N(C(F)(F)F)C1", "atom": "O", "proton_affinity_ev": 8.788}
{"ion_formed": "C[SH+]C1CC(=O)N(C(F)(F)F)C1", "atom": "S", "proton_affinity_ev": 8.281}